# Computed geometry and vibrations (gas phase, Å, at the energy minimum)

## COCc1ccc(C)cc1, C9H12O

22
COCc1ccc(C)cc1 C9H12O
C 0.9536 1.0820 -1.1941
H -0.1846 -2.5607 0.3633
H -1.2883 -3.7703 1.0539
H 0.9644 1.4505 2.1603
H -0.4857 -0.0584 -2.3047
C -2.1510 -0.9486 -0.3298
H 2.2989 3.4585 0.1322
H 3.0710 2.2575 1.1597
C 2.5839 2.4077 0.1979
O -2.1787 -2.0193 0.5920
H -1.0457 0.0360 1.9277
C -0.9161 -0.0920 -0.2059
H -2.2326 -1.3289 -1.3552
H 3.3105 2.2129 -0.5889
C -1.1896 -2.9859 0.3095
H 1.5173 1.3589 -2.0759
C 0.6423 1.1312 1.1773
H -3.0423 -0.3595 -0.1154
C -0.1785 0.2814 -1.3234
C -0.4908 0.3401 1.0500
C 1.3792 1.5207 0.0568
H -1.3374 -3.4137 -0.6875

Harmonic vibrations (cm^-1): 29, 36, 77, 135, 177, 230, 306, 332, 387, 413, 425, 477, 579, 649, 713, 764, 818, 850, 856, 949, 966, 988, 1002, 1031, 1042, 1065, 1129, 1146, 1185, 1199, 1218, 1235, 1247, 1300, 1328, 1345, 1396, 1418, 1443, 1477, 1497, 1497, 1501, 1502, 1518, 1555, 1626, 1666, 2994, 2999, 3039, 3061, 3088, 3105, 3128, 3141, 3164, 3170, 3180, 3190
Zero-point energy: 118.6 kcal/mol
Entropy at 298.15 K (vibrations below 60 cm^-1 counted as 60): 416.5 J/(mol K)
Rotational constants (GHz): 3.364, 0.725, 0.677

## C[S@](=O)c1cc([SiH3])no1, C4H7NO2SSi

16
C[S@](=O)c1cc([SiH3])no1 C4H7NO2SSi
C -1.8655 -2.3812 -0.6282
H 3.7454 1.9195 0.1425
S -1.9671 -1.3447 0.8370
H 2.1534 2.8294 -1.4388
H -1.8461 -1.7358 -1.5030
H -0.9269 1.5975 0.2868
C -0.4261 -0.5040 0.5412
H 1.9866 3.4171 0.8824
O 0.7134 -1.2063 0.5730
O -3.0133 -0.3318 0.6011
Si 2.3555 2.3481 -0.0613
C -0.1945 0.8135 0.3440
C 1.2311 0.8822 0.2395
H -0.9673 -2.9925 -0.5626
N 1.7764 -0.3051 0.3743
H -2.7550 -3.0059 -0.6279

Harmonic vibrations (cm^-1): 48, 58, 96, 107, 184, 211, 235, 282, 353, 361, 434, 530, 602, 653, 662, 691, 731, 836, 853, 929, 953, 956, 968, 976, 981, 990, 1081, 1131, 1218, 1331, 1374, 1436, 1455, 1470, 1574, 2270, 2273, 2299, 3047, 3159, 3165, 3284
Zero-point energy: 66.1 kcal/mol
Entropy at 298.15 K (vibrations below 60 cm^-1 counted as 60): 425.0 J/(mol K)
Rotational constants (GHz): 3.214, 0.593, 0.533